Computed geometry (gas phase, Å, at the energy minimum)

16
C6H4ClF3OS
O 1.711 -0.898 -1.363
C 2.928 -0.546 -0.876
H -2.984 0.834 1.737
F 3.147 0.762 -0.974
C 0.057 0.864 -0.962
C 0.623 -0.347 -0.719
H 0.444 1.568 -1.681
C -1.098 1.056 -0.156
F 3.833 -1.183 -1.589
S -0.217 -1.269 0.466
H -1.712 1.944 -0.182
C -2.498 -0.129 1.616
F 3.073 -0.879 0.403
Cl -3.754 -1.273 1.032
H -2.184 -0.500 2.586
C -1.369 -0.004 0.662

Structure: FC(F)(F)Oc1ccc(CCl)s1